## Tautomeric equilibria (computed, gas phase, 298.15 K, ±1.4 to 3 kJ/mol)

tautomer A                     tautomer B                  ΔH (A to B) (kJ/mol)  ΔG (A to B) (kJ/mol)  B at equilibrium (%)
S=C1C=CNC(=Cc2ccccc2)C1        Sc1ccnc(Cc2ccccc2)c1        -82.5                 -84.1                 >99
SC1=CC(=Cc2ccccc2)NC=C1        Sc1ccnc(Cc2ccccc2)c1        -72.2                 -72.3                 >99
S=c1cc[nH]c(Cc2ccccc2)c1       Sc1ccnc(Cc2ccccc2)c1        -20.8                 -22.8                 >99
SC1=CC(=Cc2ccccc2)N=CC1        Sc1ccnc(Cc2ccccc2)c1        -94.7                 -93.2                 >99
S=C1C=CN=CC1                   Sc1ccncc1                   -104.2                -102.8                >99
S=c1cc[nH]cc1                  Sc1ccncc1                   -26.2                 -29.6                 >99
C1=CC(C2CC2)=CC(=Cc2ccccc2)N1  c1ccc(Cc2cc(C3CC3)ccn2)cc1  -72.5                 -73.1                 >99